# Calculated geometry and vibrations (isolated molecules, Å, at the energy minimum)

## C/N=C(/C=O)CCC(=O)O, C6H9NO3

Harmonic vibrations (cm^-1): 34, 53, 71, 109, 131, 189, 230, 275, 314, 324, 447, 488, 519, 578, 601, 661, 667, 777, 824, 942, 984, 1022, 1036, 1075, 1095, 1158, 1175, 1203, 1252, 1304, 1335, 1371, 1377, 1430, 1431, 1470, 1475, 1504, 1519, 1697, 1752, 1811, 2988, 3032, 3062, 3069, 3110, 3122, 3138, 3146, 3769
Zero-point energy: 4.100 eV
Entropy at 298.15 K (vibrations below 60 cm^-1 counted as 60): 432.3 J/(mol K)
Rotational constants (GHz): 1.621, 1.060, 0.743

19
C/N=C(/C=O)CCC(=O)O
O -2.861 0.466 -0.550
H -0.550 1.938 -0.677
H 1.941 -1.010 -0.814
H 1.011 1.145 -0.441
C -0.059 1.051 -0.274
C -2.083 -0.323 -1.037
C 0.432 -0.067 1.935
H 1.819 -1.780 -2.411
H 0.572 -0.910 3.593
H 1.784 -0.019 -2.274
C -0.351 1.000 1.224
O 0.006 -0.233 3.201
H -0.087 1.950 1.693
N 0.028 -1.026 -1.687
H -1.411 0.850 1.417
C -0.600 -0.143 -1.014
C 1.476 -0.952 -1.798
H -2.410 -1.236 -1.558
O 1.345 -0.700 1.470

## C/N=C(\C=O)CCC(=O)O, C6H9NO3

Harmonic vibrations (cm^-1): 37, 49, 58, 78, 84, 203, 215, 261, 275, 351, 428, 458, 526, 562, 609, 649, 667, 753, 816, 926, 958, 1011, 1073, 1078, 1124, 1138, 1166, 1223, 1238, 1272, 1325, 1403, 1410, 1436, 1450, 1460, 1465, 1493, 1519, 1705, 1744, 1816, 3005, 3048, 3060, 3067, 3102, 3120, 3124, 3132, 3771
Zero-point energy: 4.088 eV
Entropy at 298.15 K (vibrations below 60 cm^-1 counted as 60): 441.7 J/(mol K)
Rotational constants (GHz): 2.076, 0.849, 0.698

19
C/N=C(\C=O)CCC(=O)O
C -2.041 -1.062 0.939
C 0.133 0.305 2.393
C 0.982 1.053 0.128
H -0.524 -0.324 3.006
H -1.936 -2.100 0.629
H 1.489 1.613 -1.882
O 0.990 0.984 2.912
N -0.998 -0.300 0.279
H -2.997 -0.711 0.557
H 0.976 2.091 0.464
H 1.963 0.658 0.393
H -2.063 -1.019 2.026
O 1.590 -1.290 -1.352
H 0.600 -1.483 -3.377
C -0.058 0.290 0.904
C 0.964 -0.417 -1.895
C 0.766 0.977 -1.368
H -0.227 1.315 -1.653
O 0.392 -0.581 -3.104

## C/N=C(/C=O)CCF, C5H8FNO

Harmonic vibrations (cm^-1): 53, 64, 106, 122, 187, 252, 311, 326, 415, 488, 593, 644, 779, 878, 982, 1016, 1029, 1073, 1090, 1109, 1167, 1222, 1273, 1314, 1373, 1376, 1420, 1431, 1466, 1499, 1521, 1528, 1701, 1753, 2994, 3032, 3066, 3075, 3107, 3123, 3138, 3148
Zero-point energy: 3.487 eV
Entropy at 298.15 K (vibrations below 60 cm^-1 counted as 60): 393.9 J/(mol K)
Rotational constants (GHz): 2.273, 1.827, 1.162

16
C/N=C(/C=O)CCF
O -0.898 -2.693 -0.086
C 0.343 -0.687 0.233
H -0.390 -0.818 -1.748
C -1.673 0.475 -0.676
F -1.587 1.499 0.262
H 2.252 1.223 -0.103
H 2.317 1.447 1.647
H 0.336 0.751 -1.363
H -2.311 -0.302 -0.261
C 1.673 1.165 0.821
H 0.400 -2.496 1.462
N 1.198 -0.193 1.039
H -2.133 0.889 -1.571
H 0.844 1.869 0.755
C -0.085 -2.078 0.567
C -0.285 -0.054 -0.977

## C/N=C(/C=O)C[S@](C)=O, C5H9NO2S

Harmonic vibrations (cm^-1): 49, 94, 116, 137, 151, 213, 246, 255, 309, 324, 370, 402, 487, 542, 616, 680, 714, 840, 882, 954, 979, 1018, 1037, 1114, 1116, 1156, 1170, 1243, 1317, 1337, 1371, 1432, 1446, 1450, 1478, 1480, 1506, 1688, 1753, 3000, 3045, 3047, 3072, 3127, 3131, 3138, 3154, 3163
Zero-point energy: 3.803 eV
Entropy at 298.15 K (vibrations below 60 cm^-1 counted as 60): 421.4 J/(mol K)
Rotational constants (GHz): 1.634, 1.348, 0.855

18
C/N=C(/C=O)C[S@](C)=O
H -2.590 0.106 -1.201
N -0.459 1.327 -1.057
O 1.484 0.656 1.572
H 0.773 2.735 -1.913
H 0.476 -1.855 -0.738
O -1.953 -1.771 -0.769
H 0.670 2.794 -0.157
H -0.685 -2.148 1.558
C 0.747 2.125 -1.011
H 1.622 -0.535 -1.073
H -0.146 -1.290 3.034
C -1.775 -0.587 -0.946
C 0.728 -0.817 -0.521
C -0.330 -1.204 1.966
C -0.436 0.070 -0.844
S 1.244 -0.764 1.227
H 1.671 1.559 -0.907
H -1.041 -0.402 1.780

## C/N=C(/C=O)Cc1cccs1, C8H9NOS

Harmonic vibrations (cm^-1): 27, 54, 80, 105, 122, 198, 224, 293, 315, 386, 476, 486, 509, 573, 614, 636, 706, 723, 762, 822, 862, 869, 920, 932, 1015, 1034, 1062, 1096, 1112, 1143, 1154, 1215, 1277, 1304, 1338, 1374, 1397, 1435, 1472, 1479, 1489, 1513, 1577, 1700, 1757, 2992, 3029, 3077, 3103, 3123, 3131, 3214, 3227, 3256
Zero-point energy: 4.202 eV
Entropy at 298.15 K (vibrations below 60 cm^-1 counted as 60): 438.0 J/(mol K)
Rotational constants (GHz): 1.437, 0.775, 0.551

20
C/N=C(/C=O)Cc1cccs1
C -1.318 -0.235 -0.824
H 3.060 1.534 2.231
H 0.530 -0.950 -1.666
C 2.336 0.830 1.858
H 0.281 0.843 -2.544
S 1.895 0.842 0.203
O -2.370 -1.720 0.717
C 0.814 -0.482 0.410
H 0.172 -1.709 2.053
N -1.600 0.808 -1.501
C 0.799 -0.899 1.711
H -0.309 2.370 -1.873
C -0.613 1.438 -2.350
H -1.088 1.695 -3.294
H -0.259 -2.041 -0.528
C -0.018 -0.998 -0.729
H -3.355 -0.117 -0.039
H 1.812 -0.329 3.597
C 1.676 -0.148 2.543
C -2.445 -0.733 0.025